Isomers (calculated, gas phase, 298.15 K)

C8H11ClN2O4S (±0.7 kcal/mol)

isomer	relative enthalpy (kcal/mol)
Cn1c(Cl)c(CN)c(C(=O)O)c1S(C)(=O)=O	0.0
CCOc1cc(Cl)cc(NO)c1S(N)(=O)=O	40.8

C9H10O3 (±0.5 kcal/mol)

isomer	relative enthalpy (kcal/mol)
O=C(O)C[C@@H](O)c1ccccc1	0.0
Cc1cccc(C(=O)OCO)c1	3.1
O=C(O)Cc1ccc(CO)cc1	4.7
COC(=O)c1ccc(CO)cc1	12.8
O=C(CCO)c1cccc(O)c1	15.9
COC(=O)c1ccccc1OC	23.5
O=Cc1cccc(OCCO)c1	30.7
C=C[C@@H](O)C(=O)Cc1ccco1	48.4
C#C/C=C/OCC(=C)CC(=O)O	75.4
Cc1ccc([C@@H]2OCOO2)cc1	83.6
C#CC/C=C/C(=O)OC[C@@H]1CO1	93.1
C#C[C@@H](C=C)OC(=O)C[C@@H]1CO1	97.9

C10H17OP (±0.2 kcal/mol)

isomer	relative enthalpy (kcal/mol)
CP(C)CC(=O)/C=C/C1CCC1	0.0
CP(C)CC(=O)/C=C\C1CCC1	2.0

C7H4BrNS (±0.5 kcal/mol)

isomer	relative enthalpy (kcal/mol)
Brc1ccc2nscc2c1	0.0
N#Cc1cccc(Br)c1S	1.0

C12H9N7O3S (±1 kcal/mol)

isomer	relative enthalpy (kcal/mol)
N#Cn1nnc(SCNC(=O)Nc2cccc3oncc23)c1O	0.0
O=S(=O)(Nc1ccnnc1)c1ncnnc1Oc1ccncc1	24.1
O=C(N/C(=N\O)ONc1nnsn1)c1ccnc2ccccc12	26.3

C9H11N5O2S2 (±0.8 kcal/mol)

isomer	relative enthalpy (kcal/mol)
NS(=O)(=O)CCc1cncc(Sc2cn[nH]c2)n1	0.0
CS(=O)(=O)CNc1ccc(/C=C\c2nnns2)[nH]1	29.3
Cc1cc(N(CC(=O)CO)Cc2nnns2)sn1	30.5
COc1ccncc1[C@@](O)(NN)Sc1nncs1	31.9

C10H15N3 (±0.2 kcal/mol)

isomer	relative enthalpy (kcal/mol)
CN(C)[N@@]1C[C@@H]1c1ccc(N)cc1	0.0
CN(C)[N@@]1C[C@H]1c1ccc(N)cc1	2.7

C7H7N (±0.4 kcal/mol)

isomer	relative enthalpy (kcal/mol)
c1cnc2c(c1)CC2	0.0
c1ccc2c(c1)CN2	5.4